Calculated deprotonation enthalpies (gas phase, 298.15 K, machine-learned potential, ±0.02 eV)

**CC(=O)OCNC(=O)NCS(C)(=O)=O**

ion formed: atom, deprotonation enthalpy (eV)
CC(=O)OCNC(=O)[N-]CS(C)(=O)=O: N, 14.640
CC(=O)OC[N-]C(=O)NCS(C)(=O)=O: N, 14.726
[CH2-]C(=O)OCNC(=O)NCS(C)(=O)=O: C, 15.292
CC(=O)OCNC(=O)N[CH-]S(C)(=O)=O: C, 15.310
[CH2-]S(=O)(=O)CNC(=O)NCOC(C)=O: C, 15.401

**CP(C)Oc1nnc[nH]1**

CP(C)Oc1nnc[n-]1: N, 14.497